## Reaction energies, computed (isolated molecules, 298.15 K, ±0.7 kcal/mol)

reaction: type | reaction enthalpy (kcal/mol) | Gibbs energy of reaction (kcal/mol)
- CS(=O)(=O)N1CCOC(N)C1 + ClCl ⇌ CS(=O)(=O)N1CCOC(N)(Cl)C1 + Cl: chlorination of a saturated carbon | -32.9 | -32.1
- CS(=O)(=O)N1CCOC(S)C1 + ClCl ⇌ CS(=O)(=O)N1CCOC(S)C1Cl + Cl: chlorination of a saturated carbon | -31.0 | -30.4
- CS(=O)(=O)N1CCOC([N+](=O)[O-])C1 + ClCl ⇌ CS(=O)(=O)N1CCOC([N+](=O)[O-])C1Cl + Cl: chlorination of a saturated carbon | -28.0 | -27.3
- CS(=O)(=O)N1CCOC(c2ccccc2)C1 + O[N+](=O)[O-] ⇌ CS(=O)(=O)N1CCOC(c2ccccc2[N+](=O)[O-])C1 + O: nitration of the aromatic ring with nitric acid | -26.9 | -24.8
- CS(=O)(=O)N1CCOCC1 + ClCl ⇌ O=S(=O)(CCl)N1CCOCC1 + Cl: chlorination of a saturated carbon | -23.0 | -22.5
- CSC1CN(C(C)(C)C)CCO1 + ClCl ⇌ CSC1CN(C(C)(C)C)C(Cl)CO1 + Cl: chlorination of a saturated carbon | -36.0 | -35.1
- CSC1CN(C(C)=O)CCO1 + OO ⇌ CC(=O)N1CCOC(S(C)=O)C1 + O: oxidation of the sulfur atom with hydrogen peroxide | -49.7 | -48.4
- CSC1CN(C(C)C)CCO1 + OO ⇌ CC(C)N1CCOC(S(C)=O)C1 + O: oxidation of the sulfur atom with hydrogen peroxide | -51.7 | -50.0